Conformers of CC(C)c1ccccc1N(C)C/N=C(/[C@H]1CCOC1)C(C)(C)C, computed (gas phase, atoms numbered as in the SMILES, hydrogens last, machine-learned potential, ±0.4 kJ/mol):

| conformer | shape | energy above the lowest (kJ/mol) |
| --- | --- | --- |
| 1 | C1-C2-C4-C5 -54°; C8-C9-N10-C11 -32°; C9-N10-C12-N13 -69°; N10-C12-N13-C14 152°; N13-C14-C15-C16 -15° | 0.00 |
| 2 | C1-C2-C4-C5 -114°; C8-C9-N10-C11 52°; C9-N10-C12-N13 69°; N10-C12-N13-C14 -134°; N13-C14-C15-C16 -100° | 5.24 |
| 3 | C1-C2-C4-C5 -63°; C8-C9-N10-C11 -21°; C9-N10-C12-N13 157°; N10-C12-N13-C14 169°; N13-C14-C15-C16 -16° | 6.64 |
| 4 | C1-C2-C4-C5 28°; C8-C9-N10-C11 -83°; C9-N10-C12-N13 55°; N10-C12-N13-C14 154°; N13-C14-C15-C16 -18° | 9.94 |
| 5 | C1-C2-C4-C5 -114°; C8-C9-N10-C11 56°; C9-N10-C12-N13 -165°; N10-C12-N13-C14 -168°; N13-C14-C15-C16 -101° | 14.93 |